Computed bond dissociation enthalpies (isolated molecules, 298.15 K, ±2 kJ/mol)

**COCC1=CC(Br)C1**

bond: radicals formed | bond dissociation enthalpy (kJ/mol)
C-O: methyl radical, [CH3] + [O]CC1=CC(Br)C1 | 353
C-O: methoxy radical, C[O] + [CH2]C1=CC(Br)C1 | 291
C-C: [CH2]OC + BrC1C=[C]C1 | 420
C-Br: COCC1=C[CH]C1 + bromine atom, [Br] | 265
C-H: [CH2]OCC1=CC(Br)C1 + hydrogen atom, [H] | 405
C-H: CO[CH]C1=CC(Br)C1 + hydrogen atom, [H] | 336
C-H: COCC1=[C]C(Br)C1 + hydrogen atom, [H] | 476
C-H: COCC1=C[C](Br)C1 + hydrogen atom, [H] | 385
C-H: COCC1=CC(Br)[CH]1 + hydrogen atom, [H] | 385

**COCC1=CCC1**

C-O: methyl radical, [CH3] + [O]CC1=CCC1 | 352
C-O: methoxy radical, C[O] + [CH2]C1=CCC1 | 291
C-C: [CH2]OC + [C]1=CCC1 | 416
C-H: [CH2]OCC1=CCC1 + hydrogen atom, [H] | 402
C-H: CO[CH]C1=CCC1 + hydrogen atom, [H] | 340
C-H: COCC1=[C]CC1 + hydrogen atom, [H] | 466
C-H: COCC1=C[CH]C1 + hydrogen atom, [H] | 381
C-H: COCC1=CC[CH]1 + hydrogen atom, [H] | 385

**COCC1C=CC1**

C-O: methyl radical, [CH3] + [O]CC1C=CC1 | 351
C-O: methoxy radical, C[O] + [CH2]C1C=CC1 | 357
C-C: [CH2]OC + [CH]1C=CC1 | 326
C-H: [CH2]OCC1C=CC1 + hydrogen atom, [H] | 402
C-H: CO[CH]C1C=CC1 + hydrogen atom, [H] | 397
C-H: COC[C]1C=CC1 + hydrogen atom, [H] | 378
C-H: COCC1[C]=CC1 + hydrogen atom, [H] | 466
C-H: COCC1C=[C]C1 + hydrogen atom, [H] | 466
C-H: COCC1[CH]C=C1 + hydrogen atom, [H] | 381

**COc1ccc(C2=CC(C(C)C)C2)cc1**

C-O: methyl radical, [CH3] + CC(C)C1C=C(c2ccc([O])cc2)C1 | 255
C-O: methoxy radical, C[O] + CC(C)C1C=C(c2cc[c]cc2)C1 | 427
C-C: COc1cc[c]cc1 + CC(C)C1C=[C]C1 | 508
C-C: COc1ccc(C2=C[CH]C2)cc1 + isopropyl radical, C[CH]C | 315
C-C: C[CH]C1C=C(c2ccc(OC)cc2)C1 + methyl radical, [CH3] | 371
C-H: [CH2]Oc1ccc(C2=CC(C(C)C)C2)cc1 + hydrogen atom, [H] | 408
C-H: COc1[c]cc(C2=CC(C(C)C)C2)cc1 + hydrogen atom, [H] | 471
C-H: COc1c[c]c(C2=CC(C(C)C)C2)cc1 + hydrogen atom, [H] | 472
C-H: COc1ccc(C2=[C]C(C(C)C)C2)cc1 + hydrogen atom, [H] | 465
C-H: COc1ccc(C2=C[C](C(C)C)C2)cc1 + hydrogen atom, [H] | 354
C-H: COc1ccc(C2=CC([C](C)C)C2)cc1 + hydrogen atom, [H] | 406
C-H: [CH2]C(C)C1C=C(c2ccc(OC)cc2)C1 + hydrogen atom, [H] | 426
C-H: COc1ccc(C2=CC(C(C)C)[CH]2)cc1 + hydrogen atom, [H] | 386

**COc1ccc(C2=CC(c3cccs3)C2)cc1**

C-O: methyl radical, [CH3] + [O]c1ccc(C2=CC(c3cccs3)C2)cc1 | 258
C-O: methoxy radical, C[O] + [c]1ccc(C2=CC(c3cccs3)C2)cc1 | 428
C-C: COc1cc[c]cc1 + [C]1=CC(c2cccs2)C1 | 512
C-C: COc1ccc(C2=C[CH]C2)cc1 + [c]1cccs1 | 400
C-H: [CH2]Oc1ccc(C2=CC(c3cccs3)C2)cc1 + hydrogen atom, [H] | 409
C-H: COc1[c]cc(C2=CC(c3cccs3)C2)cc1 + hydrogen atom, [H] | 471
C-H: COc1c[c]c(C2=CC(c3cccs3)C2)cc1 + hydrogen atom, [H] | 472
C-H: COc1ccc(C2=[C]C(c3cccs3)C2)cc1 + hydrogen atom, [H] | 468
C-H: COc1ccc(C2=C[C](c3cccs3)C2)cc1 + hydrogen atom, [H] | 321
C-H: COc1ccc(C2=CC(c3[c]ccs3)C2)cc1 + hydrogen atom, [H] | 482
C-H: COc1ccc(C2=CC(c3c[c]cs3)C2)cc1 + hydrogen atom, [H] | 481
C-H: COc1ccc(C2=CC(c3cc[c]s3)C2)cc1 + hydrogen atom, [H] | 491
C-H: COc1ccc(C2=CC(c3cccs3)[CH]2)cc1 + hydrogen atom, [H] | 386

**CP(C)C1=CC(B(O)O)C1**

C-P: methyl radical, [CH3] + C[P]C1=CC(B(O)O)C1 | 290
C-P: C[P]C + OB(O)C1C=[C]C1 | 361
C-B: CP(C)C1=C[CH]C1 + O[B]O | 386
B-O: CP(C)C1=CC([B]O)C1 + hydroxyl radical, [OH] | 627
C-H: [CH2]P(C)C1=CC(B(O)O)C1 + hydrogen atom, [H] | 408
C-H: CP(C)C1=[C]C(B(O)O)C1 + hydrogen atom, [H] | 462
C-H: CP(C)C1=C[C](B(O)O)C1 + hydrogen atom, [H] | 348
O-H: CP(C)C1=CC(B([O])O)C1 + hydrogen atom, [H] | 478
C-H: CP(C)C1=CC(B(O)O)[CH]1 + hydrogen atom, [H] | 382

**CP(C)C1=CC(C=O)C1**

C-P: methyl radical, [CH3] + C[P]C1=CC(C=O)C1 | 293
C-P: C[P]C + O=CC1C=[C]C1 | 366
C-C: CP(C)C1=C[CH]C1 + formyl radical, [CH]=O | 307
C-H: [CH2]P(C)C1=CC(C=O)C1 + hydrogen atom, [H] | 410
C-H: CP(C)C1=[C]C(C=O)C1 + hydrogen atom, [H] | 469
C-H: CP(C)C1=C[C](C=O)C1 + hydrogen atom, [H] | 341
C-H: CP(C)C1=CC([C]=O)C1 + hydrogen atom, [H] | 375
C-H: CP(C)C1=CC(C=O)[CH]1 + hydrogen atom, [H] | 385

**CP(C)C1=CC(P(C)C)C1**

C-P: methyl radical, [CH3] + C[P]C1=CC(P(C)C)C1 | 291
C-P: C[P]C + CP(C)C1C=[C]C1 | 365
C-P: CP(C)C1=C[CH]C1 + C[P]C | 264
C-P: C[P]C1C=C(P(C)C)C1 + methyl radical, [CH3] | 311
C-H: [CH2]P(C)C1=CC(P(C)C)C1 + hydrogen atom, [H] | 410
C-H: CP(C)C1=[C]C(P(C)C)C1 + hydrogen atom, [H] | 464
C-H: CP(C)[C]1C=C(P(C)C)C1 + hydrogen atom, [H] | 358
C-H: [CH2]P(C)C1C=C(P(C)C)C1 + hydrogen atom, [H] | 407
C-H: CP(C)C1=CC(P(C)C)[CH]1 + hydrogen atom, [H] | 384